# Electron affinities of radicals, calculated (gas phase, 298.15 K, ±0.5 kcal/mol)

radical: anion | electron affinity (kcal/mol)
- CN([CH]C#N)C(=O)CC(C)(C)C: CN([CH-]C#N)C(=O)CC(C)(C)C | 41.5
- CN(CC#N)C(=O)[CH]C(C)(C)C: CN(CC#N)C(=O)[CH-]C(C)(C)C | 49.1
- CN([CH]C#N)C(=O)CC1CO1: CN([CH-]C#N)C(=O)CC1CO1 | 43.8
- CN(CC#N)C(=O)[CH]C1CO1: CN(CC#N)C(=O)[CH-]C1CO1 | 53.1
- CN([CH]C#N)C(=O)CCN: CN([CH-]C#N)C(=O)CCN | 42.2
- CN(CC#N)C(=O)[CH]CN: CN(CC#N)C(=O)[CH-]CN | 48.7
- CN(CC#N)C(=O)CC[NH]: CN(CC#N)C(=O)CC[NH-] | 28.2
- CN([CH]C#N)C(=O)CCO: CN([CH-]C#N)C(=O)CCO | 45.8
- CN(CC#N)C(=O)[CH]CO: CN(CC#N)C(=O)[CH-]CO | 54.0
- CN(CC#N)C(=O)CC[O]: CN(CC#N)C(=O)CC[O-] | 66.5
- CN([CH]C#N)C(=O)CCl: CN([CH-]C#N)C(=O)CCl | 47.4
- CN(CC#N)C(=O)[CH]Cl: CN(CC#N)C(=O)[CH-]Cl | 52.3
- CN([CH]C#N)C(=O)CF: CN([CH-]C#N)C(=O)CF | 47.3
- CN(CC#N)C(=O)[CH]F: CN(CC#N)C(=O)[CH-]F | 46.5